Computed reaction thermochemistry (isolated molecules, 298.15 K, machine-learned potential, ±0.8 kcal/mol)

reaction	type	reaction enthalpy (kcal/mol)	ΔG (kcal/mol)
CS(=O)(=O)c1cccnc1S(C)(=O)=O + O[N+](=O)[O-] ⇌ CS(=O)(=O)c1ccc([N+](=O)[O-])nc1S(C)(=O)=O + O	nitration of the aromatic ring with nitric acid	-24.8	-23.3
CS(=O)(=O)c1cccnc1S(C)(=O)=O + ClCl ⇌ CS(=O)(=O)c1ccc(Cl)nc1S(C)(=O)=O + Cl	chlorination of the aromatic ring	-29.3	-28.7
CS(=O)(=O)c1cccnc1S(C)(=O)=O + ClCl ⇌ CS(=O)(=O)c1cc(Cl)cnc1S(C)(=O)=O + Cl	chlorination of the aromatic ring	-27.2	-26.7
CS(=O)(=O)c1cccnc1S(C)(=O)=O + ClCl ⇌ CS(=O)(=O)c1cccnc1S(=O)(=O)CCl + Cl	chlorination of a saturated carbon	-22.2	-21.5
CS(=O)(=O)c1cccnc1S(C)(=O)=O + ClCl ⇌ CS(=O)(=O)c1ncccc1S(=O)(=O)CCl + Cl	chlorination of a saturated carbon	-22.8	-22.2
CS(=O)(=O)c1cccnc1S(C)(=O)=O + O[N+](=O)[O-] ⇌ CS(=O)(=O)c1cc([N+](=O)[O-])cnc1S(C)(=O)=O + O	nitration of the aromatic ring with nitric acid	-24.3	-22.9
CS(=O)(=O)c1ncccc1CO + ClCl ⇌ CS(=O)(=O)c1ncc(Cl)cc1CO + Cl	chlorination of the aromatic ring	-27.7	-27.3
CS(=O)(=O)c1ncccc1CO ⇌ CS(=O)(=O)c1ncccc1C=O + [H][H]	loss of hydrogen from the alcohol	20.1	10.8
CS(=O)(=O)c1ncccc1CO + O[N+](=O)[O-] ⇌ CS(=O)(=O)c1nc([N+](=O)[O-])ccc1CO + O	nitration of the aromatic ring with nitric acid	-27.1	-25.8
CS(=O)(=O)c1ncccc1CO + ClCl ⇌ O=S(=O)(CCl)c1ncccc1CO + Cl	chlorination of a saturated carbon	-22.0	-21.2
CS(=O)(=O)c1ncccc1CO + O[N+](=O)[O-] ⇌ CS(=O)(=O)c1ncc([N+](=O)[O-])cc1CO + O	nitration of the aromatic ring with nitric acid	-26.0	-24.7
CS(=O)(=O)c1ncccc1CO + ClCl ⇌ CS(=O)(=O)c1ncccc1C(O)Cl + Cl	chlorination of a saturated carbon	-29.1	-28.2
CS(=O)(=O)c1ncccc1CO + ClCl ⇌ CS(=O)(=O)c1nccc(Cl)c1CO + Cl	chlorination of the aromatic ring	-27.5	-26.9
CS(=O)(=O)c1ncccc1CO + C ⇌ CO + Cc1cccnc1S(C)(=O)=O	exchange of groups with methane	6.4	3.5
CS(=O)(=O)c1ncccc1[N+](=O)[O-] + ClCl ⇌ CS(=O)(=O)c1nccc(Cl)c1[N+](=O)[O-] + Cl	chlorination of the aromatic ring	-25.0	-24.5
CS(=O)(=O)c1ncccc1[N+](=O)[O-] + O[N+](=O)[O-] ⇌ CS(=O)(=O)c1nccc([N+](=O)[O-])c1[N+](=O)[O-] + O	nitration of the aromatic ring with nitric acid	-18.6	-16.9
CS(=O)(=O)c1ncccc1[N+](=O)[O-] + ClCl ⇌ CS(=O)(=O)c1nc(Cl)ccc1[N+](=O)[O-] + Cl	chlorination of the aromatic ring	-28.8	-28.3
CS(=O)(=O)c1ncccc1[N+](=O)[O-] + 3 [H][H] ⇌ CS(=O)(=O)c1ncccc1N + 2 O	reduction of the nitro group with hydrogen	-124.1	-120.6
CS(=O)(=O)c1ncccc1[N+](=O)[O-] + ClCl ⇌ O=[N+]([O-])c1cccnc1S(=O)(=O)CCl + Cl	chlorination of a saturated carbon	-22.9	-22.1
CS(=O)(=O)c1ncccc1[N+](=O)[O-] + O[N+](=O)[O-] ⇌ CS(=O)(=O)c1nc([N+](=O)[O-])ccc1[N+](=O)[O-] + O	nitration of the aromatic ring with nitric acid	-25.0	-23.7
CS(=O)c1ccccn1 + ClCl ⇌ O=S(CCl)c1ccccn1 + Cl	chlorination of a saturated carbon	-24.7	-24.1
CS(=O)c1ccccn1 + O[N+](=O)[O-] ⇌ CS(=O)c1ncccc1[N+](=O)[O-] + O	nitration of the aromatic ring with nitric acid	-19.2	-17.7
CS(=O)c1ccccn1 + O[N+](=O)[O-] ⇌ CS(=O)c1cc([N+](=O)[O-])ccn1 + O	nitration of the aromatic ring with nitric acid	-26.5	-25.1
CS(=O)c1ccccn1 + ClCl ⇌ CS(=O)c1ccc(Cl)cn1 + Cl	chlorination of the aromatic ring	-27.9	-27.5
CS(=O)c1ccccn1 + ClCl ⇌ CS(=O)c1cc(Cl)ccn1 + Cl	chlorination of the aromatic ring	-28.7	-28.2
CS(=O)c1cccnc1 + O[N+](=O)[O-] ⇌ CS(=O)c1cccnc1[N+](=O)[O-] + O	nitration of the aromatic ring with nitric acid	-27.7	-25.7
CS(=O)c1cccnc1 + ClCl ⇌ CS(=O)c1cncc(Cl)c1 + Cl	chlorination of the aromatic ring	-27.9	-27.4
CS(=O)c1cccnc1 + ClCl ⇌ O=S(CCl)c1cccnc1 + Cl	chlorination of a saturated carbon	-24.6	-24.0
CS(=O)c1cccnc1 + ClCl ⇌ CS(=O)c1ccc(Cl)nc1 + Cl	chlorination of the aromatic ring	-30.2	-29.7
CS(=O)c1cccnc1 + O[N+](=O)[O-] ⇌ CS(=O)c1cncc([N+](=O)[O-])c1 + O	nitration of the aromatic ring with nitric acid	-26.5	-25.1
CS(=O)c1cccnc1F + O[N+](=O)[O-] ⇌ CS(=O)c1c([N+](=O)[O-])ccnc1F + O	nitration of the aromatic ring with nitric acid	-18.4	-17.1
CS(=O)c1cccnc1F + ClCl ⇌ CS(=O)c1cc(Cl)cnc1F + Cl	chlorination of the aromatic ring	-26.9	-26.5
CS(=O)c1cccnc1F + ClCl ⇌ O=S(CCl)c1cccnc1F + Cl	chlorination of a saturated carbon	-24.1	-23.5
CS(=O)c1cccnc1F + ClCl ⇌ CS(=O)c1c(Cl)ccnc1F + Cl	chlorination of the aromatic ring	-22.2	-21.9
CS(=O)c1cccnc1F + O[N+](=O)[O-] ⇌ CS(=O)c1ccc([N+](=O)[O-])nc1F + O	nitration of the aromatic ring with nitric acid	-25.9	-24.6